## Reaction enthalpies from bond strengths (calculated, isolated molecules, 298.15 K, bond dissociation enthalpies in kJ/mol, from a machine-learned potential, ±2 kJ/mol)

COC(=O)C(C)CS + OO (hydrogen peroxide) -> COO (methyl hydroperoxide) + CC(CS)C(=O)O: ΔH -8.8 kJ/mol
  broken: O-C in COC(=O)C(C)CS 423.0, O-O in OO (hydrogen peroxide) 209.5
  formed: O-O in COO (methyl hydroperoxide) 184.3, C-O in CC(CS)C(=O)O 457.0